Conformers (computed, gas phase, atoms numbered as in the SMILES, hydrogens last, from a machine-learned potential, ±0.1 kcal/mol):

NC(=O)[C@H]1C[C@H](N)[C@H]1OCO:

conformer	shape	energy above the lowest (kcal/mol)
1	H12-N1-C2-O3 -161°; N1-C2-C4-C5 -144°; C5-C6-N7-H18 82°; C6-C8-O9-C10 -74°; C8-O9-C10-O11 72°; hydrogen bond N1-H···O9 1.99 Å; hydrogen bond O11-H···N7 1.95 Å	0.00
2	H12-N1-C2-O3 -158°; N1-C2-C4-C5 -152°; C5-C6-N7-H18 -33°; C6-C8-O9-C10 -44°; C8-O9-C10-O11 -52°; hydrogen bond N1-H···O9 2.05 Å; hydrogen bond O11-H···N7 2.01 Å	1.90
3	H12-N1-C2-O3 -10°; N1-C2-C4-C5 -155°; C5-C6-N7-H18 -175°; C6-C8-O9-C10 -79°; C8-O9-C10-O11 71°; hydrogen bond N1-H···O9 2.08 Å	3.97
4	H12-N1-C2-O3 -158°; N1-C2-C4-C5 180°; C5-C6-N7-H18 178°; C6-C8-O9-C10 -160°; C8-O9-C10-O11 -65°; hydrogen bond N1-H···O11 2.09 Å	4.80
5	H12-N1-C2-O3 -155°; N1-C2-C4-C5 -160°; C5-C6-N7-H18 -178°; C6-C8-O9-C10 -59°; C8-O9-C10-O11 -63°; hydrogen bond N1-H···O9 2.12 Å	5.83

NC(=O)[C@H]1C[C@H](N)[C@@H]1OCO:

conformer	shape	energy above the lowest (kcal/mol)
1	H12-N1-C2-O3 178°; N1-C2-C4-C5 50°; C5-C6-N7-H18 93°; C6-C8-O9-C10 -165°; C8-O9-C10-O11 -58°; hydrogen bond O11-H···O3 1.88 Å	0.00
2	H12-N1-C2-O3 -3°; N1-C2-C4-C5 31°; C5-C6-N7-H18 -51°; C6-C8-O9-C10 175°; C8-O9-C10-O11 76°; hydrogen bond O11-H···O3 1.81 Å	0.24
3	H12-N1-C2-O3 1°; N1-C2-C4-C5 45°; C5-C6-N7-H18 -51°; C6-C8-O9-C10 -167°; C8-O9-C10-O11 -57°; hydrogen bond O11-H···O3 1.90 Å	1.01
4	H12-N1-C2-O3 -171°; N1-C2-C4-C5 -168°; C5-C6-N7-H18 71°; C6-C8-O9-C10 69°; C8-O9-C10-O11 -95°; hydrogen bond O11-H···N7 1.92 Å	2.06

NC(=O)[C@H]1C[C@@H](N)[C@H]1OCO:

conformer	shape	energy above the lowest (kcal/mol)
1	H12-N1-C2-O3 10°; N1-C2-C4-C5 -15°; C5-C6-N7-H18 -96°; C6-C8-O9-C10 -165°; C8-O9-C10-O11 -46°; hydrogen bond N1-H···N7 2.06 Å; hydrogen bond O11-H···O3 1.90 Å	0.00
2	H12-N1-C2-O3 10°; N1-C2-C4-C5 -23°; C5-C6-N7-H18 148°; C6-C8-O9-C10 -180°; C8-O9-C10-O11 -109°; hydrogen bond N1-H···N7 2.01 Å; hydrogen bond O11-H···O3 1.91 Å	1.84
3	H12-N1-C2-O3 -8°; N1-C2-C4-C5 -111°; C5-C6-N7-H18 -88°; C6-C8-O9-C10 -101°; C8-O9-C10-O11 46°; hydrogen bond N1-H···O9 1.98 Å; hydrogen bond O11-H···N7 1.91 Å	2.99
4	H12-N1-C2-O3 157°; N1-C2-C4-C5 -26°; C5-C6-N7-H18 152°; C6-C8-O9-C10 -177°; C8-O9-C10-O11 70°; hydrogen bond N1-H···N7 2.01 Å	3.24
5	H12-N1-C2-O3 159°; N1-C2-C4-C5 -29°; C5-C6-N7-H18 153°; C6-C8-O9-C10 178°; C8-O9-C10-O11 66°; hydrogen bond N1-H···N7 2.01 Å	4.70